## Geometry and vibrations (computed, isolated molecules, Å, at the energy minimum)

### CC[C@@H]1C[C@@]2(NC(C)=O)OCO[C@@H]2C[C@H](/C=N/O)N1, C12H21N3O4

Vibrational wavenumbers, cm⁻¹: 16, 26, 39, 65, 80, 90, 108, 110, 145, 169, 192, 203, 230, 248, 262, 274, 289, 297, 332, 343, 366, 382, 394, 403, 473, 501, 515, 522, 552, 591, 618, 633, 694, 736, 748, 768, 801, 814, 859, 897, 917, 940, 954, 974, 992, 1003, 1012, 1032, 1034, 1047, 1057, 1060, 1080, 1104, 1123, 1131, 1160, 1166, 1177, 1191, 1194, 1221, 1241, 1250, 1277, 1283, 1291, 1298, 1308, 1323, 1351, 1373, 1377, 1382, 1394, 1405, 1408, 1410, 1416, 1431, 1440, 1479, 1480, 1486, 1489, 1497, 1502, 1517, 1532, 1553, 1559, 1703, 1736, 2974, 2992, 3000, 3007, 3026, 3034, 3058, 3065, 3065, 3070, 3107, 3116, 3120, 3128, 3128, 3134, 3146, 3147, 3492, 3638, 3847
Zero-point energy: 214.2 kcal/mol
Entropy at 298.15 K (vibrations below 60 cm^-1 counted as 60): 595.3 J/(mol K)
Rotational constants (GHz): 0.395, 0.305, 0.262

40
C12H21N3O4
C -0.15 2.30 3.35
C -0.56 2.37 1.89
C 0.19 1.37 1.01
C -0.05 1.74 -0.47
C 0.37 0.70 -1.50
N -0.74 -0.06 -2.06
C -1.98 -0.34 -1.57
C -2.87 -1.12 -2.50
O -2.38 -0.01 -0.46
O 0.96 1.35 -2.64
C 2.13 0.62 -2.99
O 2.07 -0.60 -2.31
C 1.51 -0.22 -1.05
C 1.14 -1.43 -0.23
C 0.84 -1.02 1.21
C 0.42 -2.19 2.05
N 0.31 -3.35 1.54
O -0.10 -4.28 2.51
N -0.17 0.02 1.41
H -0.75 2.98 3.96
H 0.89 2.58 3.47
H -0.28 1.29 3.73
H -1.63 2.16 1.78
H -0.40 3.38 1.50
H 1.26 1.48 1.23
H 0.54 2.64 -0.69
H -1.10 2.00 -0.61
H -0.54 -0.43 -2.97
H -3.77 -0.53 -2.68
H -2.40 -1.35 -3.46
H -3.17 -2.04 -2.01
H 2.15 0.44 -4.06
H 3.01 1.20 -2.67
H 2.24 0.40 -0.52
H 0.28 -1.93 -0.67
H 1.97 -2.13 -0.25
H 1.76 -0.63 1.66
H 0.18 -2.02 3.10
H -0.15 -5.10 2.01
H -1.05 -0.24 0.98

### CC[C@@H]1C[C@@]2(NC(C)=O)OCO[C@H]2C[C@@H](/C=N/O)N1, C12H21N3O4

Vibrational wavenumbers, cm⁻¹: 28, 33, 58, 63, 82, 86, 94, 103, 148, 179, 191, 195, 234, 243, 253, 270, 285, 328, 345, 384, 385, 388, 405, 432, 446, 454, 494, 515, 559, 608, 618, 636, 707, 742, 760, 786, 797, 827, 856, 898, 915, 932, 948, 962, 970, 984, 997, 1008, 1040, 1046, 1060, 1074, 1084, 1102, 1120, 1140, 1148, 1163, 1178, 1193, 1204, 1228, 1254, 1266, 1278, 1284, 1298, 1309, 1325, 1342, 1349, 1358, 1373, 1398, 1402, 1403, 1409, 1420, 1422, 1428, 1435, 1468, 1475, 1482, 1493, 1495, 1510, 1512, 1527, 1532, 1544, 1703, 1738, 2982, 3001, 3012, 3025, 3040, 3040, 3051, 3054, 3056, 3067, 3107, 3115, 3118, 3123, 3127, 3133, 3145, 3164, 3513, 3634, 3845
Zero-point energy: 214.4 kcal/mol
Entropy at 298.15 K (vibrations below 60 cm^-1 counted as 60): 595.0 J/(mol K)
Rotational constants (GHz): 0.555, 0.283, 0.247

40
C12H21N3O4
C 2.25 1.01 -2.74
C 0.75 0.73 -2.80
C 0.10 0.61 -1.42
C 0.52 -0.69 -0.74
C 0.51 -0.66 0.78
N 1.00 -1.93 1.31
C 0.28 -3.08 1.28
C 0.98 -4.31 1.79
O -0.89 -3.10 0.90
O 1.44 0.32 1.21
C 0.85 0.96 2.33
O -0.51 1.02 2.05
C -0.82 -0.25 1.47
C -2.08 -0.15 0.64
C -2.16 0.93 -0.45
C -2.00 2.33 0.11
N -1.42 3.22 -0.59
O -1.44 4.46 0.08
N -1.35 0.64 -1.62
H 2.44 1.95 -2.22
H 2.80 0.22 -2.23
H 2.66 1.10 -3.75
H 0.55 -0.18 -3.36
H 0.26 1.55 -3.33
H 0.44 1.46 -0.82
H 1.55 -0.93 -1.02
H -0.12 -1.50 -1.08
H 1.99 -1.97 1.49
H 0.61 -5.17 1.26
H 0.74 -4.43 2.85
H 2.06 -4.25 1.69
H 1.04 0.36 3.23
H 1.26 1.96 2.42
H -1.00 -0.97 2.27
H -2.90 0.03 1.34
H -2.25 -1.12 0.19
H -3.20 0.88 -0.79
H -2.43 2.57 1.08
H -0.98 5.03 -0.53
H -1.55 1.35 -2.30